Calculated geometry of Cc1nnc([C@@H](O)[C@H]2CCCC[C@H](C(F)(F)F)CC2)o1, C13H19F3N2O2 (isolated molecules, Å, at the energy minimum)

39
Cc1nnc([C@@H](O)[C@H]2CCCC[C@H](C(F)(F)F)CC2)o1 C13H19F3N2O2
F -2.9634 -3.1368 -0.8322
H -0.8116 -1.7581 2.2445
C -3.3822 -2.2403 0.0748
H 0.7457 6.1940 -1.1978
C 2.0343 0.8382 0.0342
H -0.6680 1.2883 0.1401
C 1.2183 4.2154 -0.7044
C -2.2463 -1.4466 0.6813
H -0.2319 -0.0092 1.2145
F -4.0706 -2.9207 1.0018
H -2.7387 -0.7812 1.3957
H 1.9096 -3.1531 0.4043
C 0.8460 5.2387 -1.7023
C 0.9016 0.0136 -0.5895
H -0.5704 -3.4190 -0.2905
H 2.3614 -1.4756 -1.0267
H 0.7858 0.4045 -1.6065
N 1.7380 3.0816 1.0461
H 0.0136 -4.0085 1.2369
H -0.0975 4.9804 -2.1790
C -0.1942 -3.0928 0.6811
H 1.4070 -1.8254 1.4127
H 2.9342 0.6876 -0.5739
H -1.8968 -3.0889 1.9985
H -1.2089 -1.2707 -1.1791
C 1.7259 2.2978 0.0277
C -1.5663 -0.6038 -0.3944
H 2.3446 1.2282 1.9076
C 1.3118 -1.4624 -0.7225
O 1.4075 2.9300 -1.1247
C 1.1533 -2.3726 0.5045
H 1.6096 5.3140 -2.4738
N 1.4010 4.3554 0.5620
H -2.3061 0.0447 -0.8610
O 2.2966 0.4350 1.3614
C -1.2889 -2.3564 1.4672
F -4.2638 -1.4438 -0.5488
H 0.7655 -1.9105 -1.5555
C -0.4057 0.2288 0.1656

Rotational constants (GHz): 0.600, 0.164, 0.143